Reaction enthalpies from bond strengths, calculated (isolated molecules, 298.15 K, bond dissociation enthalpies in kJ/mol, machine-learned potential, ±2 kJ/mol):

C#CCC=COCBr + C → CBr + C#CCC=COC: ΔH 21.3 kJ/mol
  broken: Br-C in C#CCC=COCBr 287.6, C-H in C 438.0
  formed: Br-C in CBr 293.5, C-H in C#CCC=COC 410.8

CC(C)C(CO)NC(=O)c1ccccc1 + N → NO + CC(C)C(C)NC(=O)c1ccccc1: ΔH 159.7 kJ/mol
  broken: O-C in CC(C)C(CO)NC(=O)c1ccccc1 402.1, N-H in N 448.6
  formed: O-N in NO 265.9, C-H in CC(C)C(C)NC(=O)c1ccccc1 425.1

CC(=O)NCC(C)NC(C)=O + ClCl → CC(=O)NCCl + CC(=O)NC(C)Cl: ΔH -74.8 kJ/mol
  broken: C-C in CC(=O)NCC(C)NC(C)=O 339.0, Cl-Cl in ClCl 242.0
  formed: C-Cl in CC(=O)NCCl 322.6, C-Cl in CC(=O)NC(C)Cl 333.2